# Electron affinities of radicals, calculated (isolated molecules, 298.15 K, ±2 kJ/mol)

| radical | anion | electron affinity (kJ/mol) |
| --- | --- | --- |
| [O]CC1(F)CCC(S)C1 | [O-]CC1(F)CCC(S)C1 | 236.2 |
| OCC1(F)CCC([S])C1 | OCC1(F)CCC([S-])C1 | 229.7 |
| [CH2]C(=O)OC=CC=CC1CCC1 | [CH2-]C(=O)OC=CC=CC1CCC1 | 218.7 |
| [CH2]C(=O)CC(C)(C)NC(C)=O | [CH2-]C(=O)CC(C)(C)NC(C)=O | 246.7 |
| CC(=O)[CH]C(C)(C)NC(C)=O | CC(=O)[CH-]C(C)(C)NC(C)=O | 236.3 |
| CC(=O)CC(C)(C)[N]C(C)=O | CC(=O)CC(C)(C)[N-]C(C)=O | 280.9 |
| [CH2]C(=O)NC(C)(C)CC(C)=O | [CH2-]C(=O)NC(C)(C)CC(C)=O | 176.1 |
| [CH2]C(=O)CC=C=CCl | [CH2-]C(=O)CC=C=CCl | 218.5 |
| CC(=O)[CH]C=C=CCl | CC(=O)[CH-]C=C=CCl | 226.0 |